Computed electron affinities of radicals (gas phase, 298.15 K, ±2 kJ/mol)

radical	anion	electron affinity (kJ/mol)
[CH2]C(=O)Oc1ccc(OS(=O)(=O)O)cc1	[CH2-]C(=O)Oc1ccc(OS(=O)(=O)O)cc1	251.8
CC(=O)Oc1ccc(OS([O])(=O)=O)cc1	CC(=O)Oc1ccc(OS(=O)(=O)[O-])cc1	497.7
[CH2]C(=O)c1ccc(C)cc1	[CH2-]C(=O)c1ccc(C)cc1	194.5
[CH2]C(=O)c1ccc(CC(=O)O)cc1	[CH2-]C(=O)c1ccc(CC(=O)O)cc1	222.9
CC(=O)c1ccc([CH]C(=O)O)cc1	CC(=O)c1ccc([CH-]C(=O)O)cc1	245.8
CC(=O)c1ccc(CC([O])=O)cc1	CC(=O)c1ccc(CC(=O)[O-])cc1	364.3
[CH2]C(=O)c1ccc(Cl)cc1	[CH2-]C(=O)c1ccc(Cl)cc1	218.2